# Deprotonation enthalpies (calculated, isolated molecules, 298.15 K, from a machine-learned potential, ±0.4 kcal/mol)

## C=CCC=NCS

| ion formed | atom | deprotonation enthalpy (kcal/mol) |
| --- | --- | --- |
| C=CCC=NC[S-] | S | 349.6 |

## C=CCN=CCC(N)=O

| ion formed | atom | deprotonation enthalpy (kcal/mol) |
| --- | --- | --- |
| C=CCN=C[CH-]C(N)=O | C | 347.7 |
| C=CCN=CCC([NH-])=O | N | 356.7 |

## C=CCN=CCCN

| ion formed | atom | deprotonation enthalpy (kcal/mol) |
| --- | --- | --- |
| C=CCN=CCC[NH-] | N | 392.1 |

## C=CCN=CCN

| ion formed | atom | deprotonation enthalpy (kcal/mol) |
| --- | --- | --- |
| C=CCN=CC[NH-] | N | 388.8 |